**Reaction enthalpies from bond strengths, calculated (isolated molecules, 298.15 K, bond dissociation enthalpies in kcal/mol, ±0.5 kcal/mol)**

COc1nnn[nH]1 + S -> CS + Oc1nnn[nH]1; broken C-O in COc1nnn[nH]1 69.2, S-H in S 90.9; formed C-S in CS 74.4, O-H in Oc1nnn[nH]1 90.9; ΔH 160.1 - 165.3 = -5.2 kcal/mol

C=CCNC(=O)NCS + OO -> C=CO + O=C(NCO)NCS; broken C-C in C=CCNC(=O)NCS 94.3, O-O in OO 50.1; formed C-O in C=CO 109.7, C-O in O=C(NCO)NCS 94.2; ΔH 144.4 - 203.9 = -59.5 kcal/mol

CN(CBr)C(=O)CN + C -> CCC(=O)N(C)CBr + N; broken C-N in CN(CBr)C(=O)CN 83.0, C-H in C 104.7; formed C-C in CCC(=O)N(C)CBr 87.1, N-H in N 107.2; ΔH 187.7 - 194.3 = -6.6 kcal/mol